**Bond dissociation enthalpies (calculated, gas phase, 298.15 K, some bonds left out, machine-learned potential, ±2 kJ/mol)**

**C#Cc1nnc(CN)o1**

{"bond": "C-C", "radicals_formed": "[C]#C + NCc1nn[c]o1", "bond_dissociation_enthalpy_kj_per_mol": 604.1}
{"bond": "C-C", "radicals_formed": "C#Cc1nn[c]o1 + [CH2]N", "bond_dissociation_enthalpy_kj_per_mol": 450.9}
{"bond": "C-N", "radicals_formed": "C#Cc1nnc([CH2])o1 + amino radical ([NH2])", "bond_dissociation_enthalpy_kj_per_mol": 313.7}
{"bond": "C-H", "radicals_formed": "[C]#Cc1nnc(CN)o1 + hydrogen atom ([H])", "bond_dissociation_enthalpy_kj_per_mol": 563.2}
{"bond": "C-H", "radicals_formed": "C#Cc1nnc([CH]N)o1 + hydrogen atom ([H])", "bond_dissociation_enthalpy_kj_per_mol": 332.0}
{"bond": "N-H", "radicals_formed": "C#Cc1nnc(C[NH])o1 + hydrogen atom ([H])", "bond_dissociation_enthalpy_kj_per_mol": 425.6}

**C#CC=CC1CC1C**

{"bond": "C-C", "radicals_formed": "[C]#C + [CH]=CC1CC1C", "bond_dissociation_enthalpy_kj_per_mol": 590.7}
{"bond": "C-C", "radicals_formed": "[CH]=CC#C + CC1[CH]C1", "bond_dissociation_enthalpy_kj_per_mol": 479.6}
{"bond": "C-C", "radicals_formed": "C#CC=CC1[CH]C1 + methyl radical ([CH3])", "bond_dissociation_enthalpy_kj_per_mol": 418.3}
{"bond": "C-H", "radicals_formed": "[C]#CC=CC1CC1C + hydrogen atom ([H])", "bond_dissociation_enthalpy_kj_per_mol": 539.4}
{"bond": "C-H", "radicals_formed": "C#C[C]=CC1CC1C + hydrogen atom ([H])", "bond_dissociation_enthalpy_kj_per_mol": 434.0}
{"bond": "C-H", "radicals_formed": "C#CC=[C]C1CC1C + hydrogen atom ([H])", "bond_dissociation_enthalpy_kj_per_mol": 459.6}
{"bond": "C-H", "radicals_formed": "C#CC=C[C]1CC1C + hydrogen atom ([H])", "bond_dissociation_enthalpy_kj_per_mol": 387.0}
{"bond": "C-H", "radicals_formed": "C#CC=CC1[CH]C1C + hydrogen atom ([H])", "bond_dissociation_enthalpy_kj_per_mol": 461.9}
{"bond": "C-H", "radicals_formed": "C#CC=CC1C[C]1C + hydrogen atom ([H])", "bond_dissociation_enthalpy_kj_per_mol": 445.0}
{"bond": "C-H", "radicals_formed": "C#CC=CC1CC1[CH2] + hydrogen atom ([H])", "bond_dissociation_enthalpy_kj_per_mol": 416.5}

**C=CC1CCC(N)C1**

{"bond": "C-C", "radicals_formed": "vinyl radical ([CH]=C) + NC1C[CH]CC1", "bond_dissociation_enthalpy_kj_per_mol": 407.7}
{"bond": "C-N", "radicals_formed": "C=CC1C[CH]CC1 + amino radical ([NH2])", "bond_dissociation_enthalpy_kj_per_mol": 349.4}
{"bond": "C-H", "radicals_formed": "[CH]=CC1CCC(N)C1 + hydrogen atom ([H])", "bond_dissociation_enthalpy_kj_per_mol": 464.8}
{"bond": "C-H", "radicals_formed": "C=[C]C1CCC(N)C1 + hydrogen atom ([H])", "bond_dissociation_enthalpy_kj_per_mol": 450.4}
{"bond": "C-H", "radicals_formed": "C=C[C]1CCC(N)C1 + hydrogen atom ([H])", "bond_dissociation_enthalpy_kj_per_mol": 340.9}
{"bond": "C-H", "radicals_formed": "C=CC1[CH]CC(N)C1 + hydrogen atom ([H])", "bond_dissociation_enthalpy_kj_per_mol": 404.8}
{"bond": "C-H", "radicals_formed": "C=CC1C[CH]C(N)C1 + hydrogen atom ([H])", "bond_dissociation_enthalpy_kj_per_mol": 406.1}
{"bond": "C-H", "radicals_formed": "C=CC1CC[C](N)C1 + hydrogen atom ([H])", "bond_dissociation_enthalpy_kj_per_mol": 376.8}
{"bond": "N-H", "radicals_formed": "C=CC1CCC([NH])C1 + hydrogen atom ([H])", "bond_dissociation_enthalpy_kj_per_mol": 417.7}
{"bond": "C-H", "radicals_formed": "C=CC1[CH]C(N)CC1 + hydrogen atom ([H])", "bond_dissociation_enthalpy_kj_per_mol": 408.1}

**CCc1cc[nH]c1NCN(C#Cc1ncccn1)c1nnn[nH]1**

{"bond": "C-C", "radicals_formed": "methyl radical ([CH3]) + [CH2]c1cc[nH]c1NCN(C#Cc1ncccn1)c1nnn[nH]1", "bond_dissociation_enthalpy_kj_per_mol": 322.1}
{"bond": "C-C", "radicals_formed": "ethyl radical ([CH2]C) + C(#CN(CNc1[c]cc[nH]1)c1nnn[nH]1)c1ncccn1", "bond_dissociation_enthalpy_kj_per_mol": 460.4}
{"bond": "C-N", "radicals_formed": "CCc1[c][nH]cc1 + [NH]CN(C#Cc1ncccn1)c1nnn[nH]1", "bond_dissociation_enthalpy_kj_per_mol": 466.3}
{"bond": "C-N", "radicals_formed": "CCc1cc[nH]c1[NH] + [CH2]N(C#Cc1ncccn1)c1nnn[nH]1", "bond_dissociation_enthalpy_kj_per_mol": 259.2}
{"bond": "C-N", "radicals_formed": "[CH2]Nc1[nH]ccc1CC + C(#Cc1ncccn1)[N]c1nnn[nH]1", "bond_dissociation_enthalpy_kj_per_mol": 293.5}
{"bond": "C-N", "radicals_formed": "CCc1cc[nH]c1NC[N]c1nnn[nH]1 + [C]#Cc1ncccn1", "bond_dissociation_enthalpy_kj_per_mol": 454.8}
{"bond": "C-C", "radicals_formed": "[C]#CN(CNc1[nH]ccc1CC)c1nnn[nH]1 + [c]1ncccn1", "bond_dissociation_enthalpy_kj_per_mol": 508.9}
{"bond": "C-N", "radicals_formed": "CCc1cc[nH]c1NC[N]C#Cc1ncccn1 + [c]1nnn[nH]1", "bond_dissociation_enthalpy_kj_per_mol": 411.8}
{"bond": "C-H", "radicals_formed": "[CH2]Cc1cc[nH]c1NCN(C#Cc1ncccn1)c1nnn[nH]1 + hydrogen atom ([H])", "bond_dissociation_enthalpy_kj_per_mol": 424.6}
{"bond": "C-H", "radicals_formed": "C[CH]c1cc[nH]c1NCN(C#Cc1ncccn1)c1nnn[nH]1 + hydrogen atom ([H])", "bond_dissociation_enthalpy_kj_per_mol": 363.4}
{"bond": "C-H", "radicals_formed": "CCc1[c]c[nH]c1NCN(C#Cc1ncccn1)c1nnn[nH]1 + hydrogen atom ([H])", "bond_dissociation_enthalpy_kj_per_mol": 497.1}
{"bond": "C-H", "radicals_formed": "CCc1c[c][nH]c1NCN(C#Cc1ncccn1)c1nnn[nH]1 + hydrogen atom ([H])", "bond_dissociation_enthalpy_kj_per_mol": 499.2}
{"bond": "N-H", "radicals_formed": "CCC1=C(NCN(C#Cc2ncccn2)c2nnn[nH]2)[N]C=C1 + hydrogen atom ([H])", "bond_dissociation_enthalpy_kj_per_mol": 331.3}
{"bond": "N-H", "radicals_formed": "CCc1cc[nH]c1[N]CN(C#Cc1ncccn1)c1nnn[nH]1 + hydrogen atom ([H])", "bond_dissociation_enthalpy_kj_per_mol": 320.6}
{"bond": "C-H", "radicals_formed": "CCc1cc[nH]c1N[CH]N(C#Cc1ncccn1)c1nnn[nH]1 + hydrogen atom ([H])", "bond_dissociation_enthalpy_kj_per_mol": 404.6}
{"bond": "C-H", "radicals_formed": "CCc1cc[nH]c1NCN(C#Cc1n[c]ccn1)c1nnn[nH]1 + hydrogen atom ([H])", "bond_dissociation_enthalpy_kj_per_mol": 445.9}
{"bond": "C-H", "radicals_formed": "CCc1cc[nH]c1NCN(C#Cc1nc[c]cn1)c1nnn[nH]1 + hydrogen atom ([H])", "bond_dissociation_enthalpy_kj_per_mol": 480.8}
{"bond": "N-H", "radicals_formed": "CCc1cc[nH]c1NCN(C#Cc1ncccn1)C1=NN=N[N]1 + hydrogen atom ([H])", "bond_dissociation_enthalpy_kj_per_mol": 408.8}

**COC(=O)C1CCCO1**

{"bond": "C-O", "radicals_formed": "methoxy radical (C[O]) + O=[C]C1CCCO1", "bond_dissociation_enthalpy_kj_per_mol": 415.6}
{"bond": "C-C", "radicals_formed": "CO[C]=O + [CH]1CCCO1", "bond_dissociation_enthalpy_kj_per_mol": 362.7}
{"bond": "C-H", "radicals_formed": "[CH2]OC(=O)C1CCCO1 + hydrogen atom ([H])", "bond_dissociation_enthalpy_kj_per_mol": 416.1}
{"bond": "C-H", "radicals_formed": "COC(=O)[C]1CCCO1 + hydrogen atom ([H])", "bond_dissociation_enthalpy_kj_per_mol": 351.5}
{"bond": "C-H", "radicals_formed": "COC(=O)C1[CH]CCO1 + hydrogen atom ([H])", "bond_dissociation_enthalpy_kj_per_mol": 411.1}
{"bond": "C-H", "radicals_formed": "COC(=O)C1C[CH]CO1 + hydrogen atom ([H])", "bond_dissociation_enthalpy_kj_per_mol": 411.5}
{"bond": "C-H", "radicals_formed": "COC(=O)C1CC[CH]O1 + hydrogen atom ([H])", "bond_dissociation_enthalpy_kj_per_mol": 395.5}

**CN=Cc1ccc(OC)cc1**

{"bond": "C-N", "radicals_formed": "methyl radical ([CH3]) + COc1ccc(C=[N])cc1", "bond_dissociation_enthalpy_kj_per_mol": 318.2}
{"bond": "C-C", "radicals_formed": "[CH]=NC + COc1cc[c]cc1", "bond_dissociation_enthalpy_kj_per_mol": 448.8}
{"bond": "C-O", "radicals_formed": "CN=Cc1cc[c]cc1 + methoxy radical (C[O])", "bond_dissociation_enthalpy_kj_per_mol": 428.3}
{"bond": "C-O", "radicals_formed": "CN=Cc1ccc([O])cc1 + methyl radical ([CH3])", "bond_dissociation_enthalpy_kj_per_mol": 265.9}
{"bond": "C-H", "radicals_formed": "[CH2]N=Cc1ccc(OC)cc1 + hydrogen atom ([H])", "bond_dissociation_enthalpy_kj_per_mol": 353.5}
{"bond": "C-H", "radicals_formed": "CN=[C]c1ccc(OC)cc1 + hydrogen atom ([H])", "bond_dissociation_enthalpy_kj_per_mol": 409.8}
{"bond": "C-H", "radicals_formed": "CN=Cc1[c]cc(OC)cc1 + hydrogen atom ([H])", "bond_dissociation_enthalpy_kj_per_mol": 478.9}
{"bond": "C-H", "radicals_formed": "CN=Cc1c[c]c(OC)cc1 + hydrogen atom ([H])", "bond_dissociation_enthalpy_kj_per_mol": 470.5}
{"bond": "C-H", "radicals_formed": "[CH2]Oc1ccc(C=NC)cc1 + hydrogen atom ([H])", "bond_dissociation_enthalpy_kj_per_mol": 408.9}

**N#CC=COc1ccccc1**

{"bond": "C-C", "radicals_formed": "[C]#N + [CH]=COc1ccccc1", "bond_dissociation_enthalpy_kj_per_mol": 567.8}
{"bond": "C-O", "radicals_formed": "[CH]=CC#N + phenoxy radical ([O]c1ccccc1)", "bond_dissociation_enthalpy_kj_per_mol": 347.5}
{"bond": "C-O", "radicals_formed": "N#CC=C[O] + phenyl radical ([c]1ccccc1)", "bond_dissociation_enthalpy_kj_per_mol": 328.5}
{"bond": "C-H", "radicals_formed": "N#C[C]=COc1ccccc1 + hydrogen atom ([H])", "bond_dissociation_enthalpy_kj_per_mol": 456.5}
{"bond": "C-H", "radicals_formed": "N#CC=[C]Oc1ccccc1 + hydrogen atom ([H])", "bond_dissociation_enthalpy_kj_per_mol": 462.2}
{"bond": "C-H", "radicals_formed": "N#CC=COc1[c]cccc1 + hydrogen atom ([H])", "bond_dissociation_enthalpy_kj_per_mol": 474.1}
{"bond": "C-H", "radicals_formed": "N#CC=COc1c[c]ccc1 + hydrogen atom ([H])", "bond_dissociation_enthalpy_kj_per_mol": 473.5}
{"bond": "C-H", "radicals_formed": "N#CC=COc1cc[c]cc1 + hydrogen atom ([H])", "bond_dissociation_enthalpy_kj_per_mol": 475.3}

**COc1ccc(C2C(=O)NC2C(=O)O)cc1**

{"bond": "C-O", "radicals_formed": "methyl radical ([CH3]) + [O]c1ccc(C2C(=O)NC2C(=O)O)cc1", "bond_dissociation_enthalpy_kj_per_mol": 273.8}
{"bond": "C-O", "radicals_formed": "methoxy radical (C[O]) + O=C(O)C1NC(=O)C1c1cc[c]cc1", "bond_dissociation_enthalpy_kj_per_mol": 428.3}
{"bond": "C-C", "radicals_formed": "COc1cc[c]cc1 + O=C1[CH]C(C(=O)O)N1", "bond_dissociation_enthalpy_kj_per_mol": 441.6}
{"bond": "C-C", "radicals_formed": "COc1ccc(C2[CH]NC2=O)cc1 + O=[C]O", "bond_dissociation_enthalpy_kj_per_mol": 378.8}
{"bond": "C-O", "radicals_formed": "COc1ccc(C2C(=O)NC2[C]=O)cc1 + hydroxyl radical ([OH])", "bond_dissociation_enthalpy_kj_per_mol": 461.0}
{"bond": "C-H", "radicals_formed": "[CH2]Oc1ccc(C2C(=O)NC2C(=O)O)cc1 + hydrogen atom ([H])", "bond_dissociation_enthalpy_kj_per_mol": 409.3}
{"bond": "C-H", "radicals_formed": "COc1[c]cc(C2C(=O)NC2C(=O)O)cc1 + hydrogen atom ([H])", "bond_dissociation_enthalpy_kj_per_mol": 472.1}
{"bond": "C-H", "radicals_formed": "COc1c[c]c(C2C(=O)NC2C(=O)O)cc1 + hydrogen atom ([H])", "bond_dissociation_enthalpy_kj_per_mol": 472.4}
{"bond": "C-H", "radicals_formed": "COc1ccc([C]2C(=O)NC2C(=O)O)cc1 + hydrogen atom ([H])", "bond_dissociation_enthalpy_kj_per_mol": 356.2}
{"bond": "N-H", "radicals_formed": "COc1ccc(C2C(=O)[N]C2C(=O)O)cc1 + hydrogen atom ([H])", "bond_dissociation_enthalpy_kj_per_mol": 463.0}
{"bond": "C-H", "radicals_formed": "COc1ccc(C2[C](C(=O)O)NC2=O)cc1 + hydrogen atom ([H])", "bond_dissociation_enthalpy_kj_per_mol": 371.9}
{"bond": "O-H", "radicals_formed": "COc1ccc(C2C(=O)NC2C([O])=O)cc1 + hydrogen atom ([H])", "bond_dissociation_enthalpy_kj_per_mol": 464.3}